Calculated positions (bohr) and forces (hartree/bohr, ±0.00018), a distorted molecule. Atoms in the order of the SMILES, hydrogens last

O=C(CCF)C(=O)CC(F)(F)F:

Energy above the relaxed shape: 0.0185 hartree

18
positions, forces
O 1.344 2.591 -1.239 0.0066 0.0172 -0.0082
C 0.159 0.654 -1.329 0.0092 -0.0037 0.0213
C -1.302 -0.247 -3.535 -0.0055 -0.0201 -0.0148
C -1.880 1.839 -5.353 -0.0039 0.0004 -0.0332
F -3.646 3.435 -4.309 -0.0050 0.0039 0.0038
C 0.241 -0.944 1.059 -0.0650 -0.0784 -0.0153
O -0.990 -3.041 0.999 0.0504 0.0746 0.0103
C 1.588 0.157 3.277 0.0257 -0.0647 0.0029
C 1.578 -1.587 5.623 -0.0289 -0.0135 -0.0318
F 2.555 -3.909 5.120 -0.0011 0.0224 0.0078
F 2.866 -0.472 7.413 0.0083 -0.0021 0.0154
F -0.830 -2.008 6.462 0.0224 0.0073 -0.0036
H -3.047 -1.214 -2.923 0.0094 0.0044 -0.0021
H -0.150 -1.692 -4.552 -0.0067 0.0072 0.0093
H -2.703 1.078 -7.181 0.0092 0.0067 0.0227
H -0.220 2.991 -5.840 -0.0038 -0.0059 0.0042
H 0.884 1.882 3.809 -0.0200 0.0433 0.0098
H 3.561 0.435 2.729 -0.0013 0.0013 0.0016